**Calculated isomers (isolated molecules, 298.15 K, ±0.2 kcal/mol)**

C3H5BrClN:

| isomer | relative enthalpy (kcal/mol) |
| --- | --- |
| N=C(CCl)CBr | 0.0 |
| C/N=C(\Br)CCl | 2.8 |
| ClCC/N=C\Br | 4.0 |
| ClC/N=C/CBr | 7.8 |
| ClC/C=N/CBr | 8.4 |

C7H9BrO:

| isomer | relative enthalpy (kcal/mol) |
| --- | --- |
| C=CC/C=C/[C@@H](Br)C=O | 0.0 |
| C=CC/C=C\[C@@H](Br)C=O | 1.3 |

C7H13NOSi:

| isomer | relative enthalpy (kcal/mol) |
| --- | --- |
| C=C/C=C(\C(=O)[SiH3])N(C)C | 0.0 |
| C=C/C=C(/C(=O)[SiH3])N(C)C | 1.8 |

C13H15FO:

| isomer | relative enthalpy (kcal/mol) |
| --- | --- |
| C=C(CC)CO/C=C\c1ccc(F)cc1 | 0.0 |
| C=C(CC)CO/C=C/c1ccc(F)cc1 | 0.8 |

C13H16O3:

| isomer | relative enthalpy (kcal/mol) |
| --- | --- |
| COC/C(O)=C/C(=O)CCc1ccccc1 | 0.0 |
| COC/C(O)=C\C(=O)CCc1ccccc1 | 6.9 |

C6H12O2S:

| isomer | relative enthalpy (kcal/mol) |
| --- | --- |
| CC/C=C(\O)C[S@@](C)=O | 0.0 |
| CC/C=C(/O)C[S@@](C)=O | 1.9 |